Vibrations of COc1ccc([C@H]2C[N@]2CCO)cc1, C11H15NO2 (computed, isolated molecules, harmonic):

Frequencies (harmonic, cm-1): 32, 41, 68, 97, 123, 142, 161, 232, 267, 280, 314, 350, 404, 423, 441, 451, 493, 540, 547, 557, 642, 728, 735, 790, 824, 829, 848, 896, 909, 955, 960, 976, 989, 1030, 1051, 1083, 1104, 1108, 1118, 1128, 1136, 1177, 1183, 1191, 1213, 1226, 1245, 1267, 1289, 1296, 1333, 1344, 1378, 1389, 1418, 1445, 1463, 1480, 1492, 1507, 1510, 1516, 1518, 1560, 1630, 1667, 2971, 3001, 3021, 3082, 3090, 3105, 3108, 3119, 3157, 3172, 3186, 3206, 3206, 3219, 3790
Zero-point energy: 154.4 kcal/mol
Entropy at 298.15 K (vibrations below 60 cm^-1 counted as 60): 483.8 J/(mol K)
Rotational constants (GHz): 1.469, 0.309, 0.289